Distorted molecules: calculated positions (Å), relaxed positions (Å), forces (kcal/mol/Å, ±0.2) and work on the way back, half of force times distance (kcal/mol); atoms in the order of the SMILES, hydrogens last

O=C(C[C@H]1CO1)OP(=O)(O)O

Positions:
O1 0.717 1.300 -0.236
C2 -0.052 0.418 0.042
C3 0.303 -0.865 0.733
C4 1.785 -1.077 0.781
C5 2.342 -2.426 0.738
O6 2.292 -1.526 -0.275
O7 -1.379 0.479 -0.239
P8 -2.039 1.887 -0.734
O9 -2.262 2.808 0.363
O10 -3.318 1.359 -1.468
O11 -1.152 2.330 -1.941
H12 -0.188 -1.687 0.214
H13 -0.122 -0.817 1.738
H14 2.363 -0.288 1.247
H15 3.311 -2.616 1.180
H16 1.671 -3.273 0.676
H17 -4.113 1.660 -1.019
H18 -0.226 2.395 -1.659

Relaxed positions:
O1 0.717 1.300 -0.236
C2 -0.052 0.418 0.042
C3 0.303 -0.865 0.733
C4 1.785 -1.077 0.781
C5 2.342 -2.426 0.738
O6 2.361 -1.587 -0.419
O7 -1.379 0.479 -0.239
P8 -2.039 1.887 -0.734
O9 -2.262 2.808 0.363
O10 -3.318 1.359 -1.468
O11 -1.152 2.330 -1.941
H12 -0.188 -1.687 0.214
H13 -0.122 -0.817 1.738
H14 2.363 -0.288 1.247
H15 3.311 -2.616 1.180
H16 1.671 -3.273 0.676
H17 -4.113 1.660 -1.019
H18 -0.226 2.395 -1.659

Forces:
O1 1.5 1.6 -0.8
C2 -0.9 -2.3 1.0
C3 -8.4 3.0 11.1
C4 -62.6 59.8 132.7
C5 -2.0 -33.2 48.7
O6 76.6 -35.3 -198.8
O7 -0.1 0.5 -0.6
P8 0.4 -0.4 0.7
O9 -0.2 0.3 0.0
O10 -0.6 0.0 -0.1
O11 1.1 0.2 -0.1
H12 0.3 -0.3 -0.1
H13 -1.8 0.7 -0.9
H14 -3.3 3.9 11.3
H15 0.9 1.0 -1.8
H16 -0.1 0.9 -2.0
H17 0.1 -0.1 -0.1
H18 -1.0 -0.1 -0.2

Work:
O1 0.0
C2 0.0
C3 0.0
C4 0.0
C5 0.0
O6 18.0
O7 0.0
P8 0.0
O9 0.0
O10 0.0
O11 0.0
H12 0.0
H13 0.0
H14 0.0
H15 0.0
H16 0.0
H17 0.0
H18 0.0

Sum of the work: 18.0 kcal/mol. Energy above the relaxed shape: 15.4 kcal/mol

COC/C=C/C=N/c1ccccc1

Positions:
C1 -0.508 -3.041 -3.566
O2 -1.004 -1.851 -4.241
C3 -1.788 -1.073 -3.407
C4 -0.947 -0.348 -2.334
C5 -1.176 -0.422 -1.033
C6 -0.326 0.249 -0.038
N7 -0.577 0.247 1.183
C8 0.292 0.895 2.059
C9 1.680 0.859 1.853
C10 2.502 1.528 2.796
C11 1.993 2.188 3.854
C12 0.576 2.224 4.006
C13 -0.244 1.575 3.161
H14 -1.391 -3.599 -3.169
H15 0.032 -3.617 -4.311
H16 0.131 -2.771 -2.707
H17 -2.597 -1.625 -2.906
H18 -2.249 -0.305 -4.007
H19 -0.135 0.228 -2.722
H20 -2.009 -1.053 -0.546
H21 0.462 0.892 -0.479
H22 2.074 0.299 1.117
H23 3.584 1.508 2.650
H24 2.620 2.784 4.540
H25 0.153 2.786 4.861
H26 -1.325 1.508 3.301

Relaxed positions:
C1 -0.529 -3.029 -3.551
O2 -0.998 -1.875 -4.216
C3 -1.780 -1.052 -3.371
C4 -0.953 -0.356 -2.337
C5 -1.172 -0.434 -1.018
C6 -0.343 0.272 -0.057
N7 -0.567 0.192 1.198
C8 0.312 0.872 2.067
C9 1.699 0.856 1.895
C10 2.518 1.537 2.788
C11 1.966 2.239 3.852
C12 0.585 2.240 4.034
C13 -0.237 1.547 3.157
H14 -1.366 -3.631 -3.183
H15 0.035 -3.606 -4.277
H16 0.118 -2.778 -2.707
H17 -2.569 -1.640 -2.888
H18 -2.250 -0.321 -4.029
H19 -0.127 0.243 -2.708
H20 -1.981 -1.034 -0.617
H21 0.473 0.881 -0.460
H22 2.130 0.290 1.081
H23 3.591 1.512 2.653
H24 2.606 2.768 4.544
H25 0.150 2.777 4.864
H26 -1.309 1.528 3.291

Forces:
C1 -24.6 18.8 4.6
O2 16.1 -30.1 1.4
C3 5.5 23.4 36.2
C4 -23.8 -22.7 -26.2
C5 -22.7 -26.1 52.3
C6 2.0 20.3 -63.1
N7 -16.5 -14.5 41.0
C8 22.2 1.2 -9.2
C9 -36.2 50.2 81.6
C10 25.7 -25.6 -40.4
C11 -33.1 33.7 28.7
C12 29.4 30.5 47.7
C13 -27.7 -23.9 -23.7
H14 15.8 3.6 -7.7
H15 -0.7 0.2 2.6
H16 -2.6 -2.5 -9.9
H17 4.5 -3.8 -2.9
H18 -3.7 3.7 -10.2
H19 11.7 8.2 -2.4
H20 28.3 23.0 -25.9
H21 0.1 -8.0 5.8
H22 30.2 -38.7 -56.1
H23 -7.0 -1.6 0.1
H24 -8.5 -14.3 -10.0
H25 6.9 -10.3 -14.2
H26 8.6 5.6 -0.1

Work:
C1 0.4
O2 0.4
C3 0.9
C4 0.2
C5 0.5
C6 0.8
N7 0.6
C8 0.2
C9 1.3
C10 0.3
C11 1.3
C12 1.0
C13 0.3
H14 0.2
H15 0.0
H16 0.0
H17 0.1
H18 0.1
H19 0.1
H20 1.5
H21 0.1
H22 2.0
H23 0.0
H24 0.2
H25 0.0
H26 0.1

Sum of the work: 12.7 kcal/mol. Energy above the relaxed shape: 12.6 kcal/mol

C[S@](=O)NC(=S)NOc1ccccc1

Positions:
C1 -3.014 1.676 -1.872
S2 -2.115 2.742 -0.761
O3 -1.110 3.398 -1.580
N4 -1.250 1.504 0.004
C5 -1.740 0.905 1.121
S6 -3.268 0.968 1.638
N7 -0.860 0.074 1.813
O8 0.550 0.398 1.573
C9 1.222 -0.552 0.900
C10 2.585 -0.332 0.822
C11 3.375 -1.232 0.165
C12 2.855 -2.373 -0.423
C13 1.500 -2.567 -0.274
C14 0.653 -1.715 0.398
H15 -3.656 0.953 -1.326
H16 -2.305 1.143 -2.502
H17 -3.667 2.289 -2.521
H18 -0.287 1.572 -0.120
H19 -1.032 -0.039 2.771
H20 3.010 0.576 1.259
H21 4.496 -1.060 0.044
H22 3.432 -3.058 -0.962
H23 1.059 -3.508 -0.713
H24 -0.380 -1.885 0.495

Relaxed positions:
C1 -3.036 1.676 -1.881
S2 -2.143 2.761 -0.775
O3 -1.106 3.411 -1.583
N4 -1.261 1.517 0.040
C5 -1.738 0.888 1.128
S6 -3.312 0.939 1.631
N7 -0.830 0.081 1.782
O8 0.518 0.418 1.597
C9 1.235 -0.568 0.925
C10 2.598 -0.317 0.826
C11 3.401 -1.226 0.151
C12 2.847 -2.371 -0.415
C13 1.483 -2.600 -0.302
C14 0.659 -1.698 0.370
H15 -3.645 1.000 -1.285
H16 -2.303 1.146 -2.484
H17 -3.660 2.315 -2.502
H18 -0.261 1.567 -0.119
H19 -1.035 -0.039 2.765
H20 3.009 0.576 1.274
H21 4.462 -1.038 0.070
H22 3.475 -3.076 -0.939
H23 1.043 -3.486 -0.738
H24 -0.402 -1.872 0.461

Forces:
C1 -25.7 -11.9 -10.0
S2 -23.8 4.3 -2.3
O3 13.8 8.5 -8.3
N4 -36.7 -19.6 26.2
C5 28.6 -9.6 2.0
S6 -29.0 4.1 6.5
N7 36.2 14.6 -64.6
O8 -47.2 23.6 27.3
C9 4.0 -29.6 -0.1
C10 6.1 24.9 7.3
C11 66.4 -5.2 -20.5
C12 -23.4 25.3 19.5
C13 -22.9 -60.4 -25.9
C14 22.7 22.7 -0.8
H15 11.8 12.7 -2.7
H16 4.0 1.3 2.1
H17 9.1 -1.7 10.3
H18 46.2 1.7 -6.3
H19 -4.3 1.3 34.6
H20 -4.9 -8.5 -2.9
H21 -38.8 -0.5 8.9
H22 19.1 -18.0 -13.3
H23 10.3 26.9 11.8
H24 -21.8 -6.6 1.4

Work:
C1 0.3
S2 0.4
O3 0.1
N4 0.5
C5 0.1
S6 0.6
N7 1.6
O8 1.3
C9 0.3
C10 0.2
C11 1.0
C12 0.2
C13 1.6
C14 0.3
H15 0.3
H16 0.0
H17 0.1
H18 0.6
H19 -0.1
H20 0.0
H21 0.8
H22 0.4
H23 0.1
H24 0.2

Sum of the work: 10.8 kcal/mol. Energy above the relaxed shape: 10.8 kcal/mol